Calculated positions (Å), a relaxed molecule. Atoms in no particular order

atom,x (Å),y (Å),z (Å)
O1,1.189,-1.744,2.338
O2,0.452,-1.013,-2.280
H3,0.680,2.615,0.792
C4,0.025,1.767,0.618
C5,-1.535,0.672,-1.971
H6,-1.099,0.803,2.324
H7,-0.975,-0.779,0.409
H8,0.666,0.747,2.469
S9,0.241,0.437,-1.987
H10,1.798,-3.172,0.369
N11,1.190,-2.401,0.165
H12,-2.003,0.003,-1.253
C13,0.849,-1.578,1.180
C14,-0.014,-0.404,0.764
C15,0.602,0.611,-0.229
H16,0.966,-2.155,-0.792
H17,-0.928,2.124,0.235
H18,-1.768,1.713,-1.760
H19,1.692,0.581,-0.184
C20,-0.165,0.751,1.770
H21,-1.862,0.421,-2.977

Bonds of each atom but hydrogen, with their lengths:
O1: C13 1.218
O2: S9 1.494
C4: H3 1.086, C15 1.545, H17 1.087, C20 1.548
C5: S9 1.792, H12 1.087, H18 1.087, H21 1.087
S9: O2 1.494, C5 1.792, C15 1.803
N11: H10 1.003, C13 1.350, H16 1.013
C13: O1 1.218, N11 1.350, C14 1.515
C14: H7 1.091, C13 1.515, C15 1.548, C20 1.539
C15: C4 1.545, S9 1.803, C14 1.548, H19 1.091
C20: C4 1.548, H6 1.087, H8 1.086, C14 1.539

Double bonds: O1=C13, O2=S9

SMILES: C[S@](=O)[C@H]1CC[C@@H]1C(N)=O

Atoms in the order of the SMILES: C5, S9, O2, C15, C4, C20, C14, C13, N11, O1